Calculated positions (Å), a relaxed molecule. Atoms in the order of the SMILES, hydrogens last

Positions:
C1 -0.500 4.554 1.343
C2 -0.336 3.359 1.388
C3 -0.139 1.943 1.442
C4 0.021 1.297 2.669
C5 0.224 -0.076 2.698
C6 0.266 -0.810 1.520
C7 0.087 -0.185 0.280
C8 0.099 -0.915 -0.993
C9 -0.127 -2.233 -1.089
O10 -0.135 -2.982 -2.211
C11 0.143 -2.299 -3.418
C12 -0.103 1.197 0.260
H13 -0.644 5.605 1.306
H14 -0.006 1.873 3.583
H15 0.365 -0.577 3.645
H16 0.461 -1.873 1.567
H17 0.266 -0.324 -1.881
H18 -0.346 -2.845 -0.227
H19 0.117 -3.047 -4.203
H20 1.130 -1.834 -3.382
H21 -0.610 -1.534 -3.612
H22 -0.234 1.707 -0.685

Bonds of each atom but hydrogen, with their lengths:
C1: C2 1.207, H13 1.061
C2: C1 1.207, C3 1.431
C3: C2 1.431, C4 1.396, C12 1.398
C4: C3 1.396, C5 1.388, H14 1.081
C5: C4 1.388, C6 1.389, H15 1.081
C6: C5 1.389, C7 1.400, H16 1.082
C7: C6 1.400, C8 1.468, C12 1.395
C8: C7 1.468, C9 1.341, H17 1.080
C9: C8 1.341, O10 1.349, H18 1.080
O10: C9 1.349, C11 1.414
C11: O10 1.414, H19 1.085, H20 1.092, H21 1.091
C12: C3 1.398, C7 1.395, H22 1.082

Double bond: C8=C9
Triple bond: C1#C2
Aromatic bonds: C3:C4, C3:C12, C4:C5, C5:C6, C6:C7, C7:C12

SMILES: C#Cc1cccc(/C=C/OC)c1